**Conformers, calculated (isolated molecules, atoms numbered as in the SMILES, hydrogens last, from a machine-learned potential, ±0.4 kJ/mol)**

**O=C(CS)OC(=O)Cc1ccc(F)cc1**

conformer: shape | ΔE (kJ/mol)
- 1: O1-C2-C3-S4 19°; C2-C3-S4-H18 -42°; O1-C2-O5-C6 23°; C2-O5-C6-O7 -142°; O5-C6-C8-C9 37° | 0.00
- 2: O1-C2-C3-S4 -20°; C2-C3-S4-H18 43°; O1-C2-O5-C6 -21°; C2-O5-C6-O7 140°; O5-C6-C8-C9 -37° | 0.02
- 3: O1-C2-C3-S4 -23°; C2-C3-S4-H18 46°; O1-C2-O5-C6 -20°; C2-O5-C6-O7 142°; O5-C6-C8-C9 -41° | 0.15
- 4: O1-C2-C3-S4 93°; C2-C3-S4-H18 -66°; O1-C2-O5-C6 125°; C2-O5-C6-O7 -13°; O5-C6-C8-C9 -82° | 0.71
- 5: O1-C2-C3-S4 -69°; C2-C3-S4-H18 -71°; O1-C2-O5-C6 142°; C2-O5-C6-O7 -13°; O5-C6-C8-C9 -78° | 3.59

**O/N=C/c1cncc(Cl)c1**

- 1: H11-O1-N2-C3 180°; N2-C3-C4-C5 180° | 0.00
- 2: H11-O1-N2-C3 -180°; N2-C3-C4-C5 0° | 2.98

**O/N=C\c1cncc(Cl)c1**

- 1: H11-O1-N2-C3 180°; N2-C3-C4-C5 -180° | 0.00
- 2: H11-O1-N2-C3 -180°; N2-C3-C4-C5 1° | 3.21

**NCCC[C@H](Cl)c1ccc(N)cc1**

- 1: H14-N1-C2-C3 -63°; N1-C2-C3-C4 -52°; C2-C3-C4-C5 -51°; C3-C4-C5-Cl6 -58°; C4-C5-C7-C8 -114° | 0.00
- 2: H14-N1-C2-C3 -179°; N1-C2-C3-C4 -71°; C2-C3-C4-C5 71°; C3-C4-C5-Cl6 180°; C4-C5-C7-C8 52° | 1.15
- 3: H14-N1-C2-C3 68°; N1-C2-C3-C4 63°; C2-C3-C4-C5 180°; C3-C4-C5-Cl6 -176°; C4-C5-C7-C8 -123° | 1.43
- 4: H14-N1-C2-C3 173°; N1-C2-C3-C4 -63°; C2-C3-C4-C5 178°; C3-C4-C5-Cl6 -175°; C4-C5-C7-C8 -121° | 2.19
- 5: H14-N1-C2-C3 -62°; N1-C2-C3-C4 64°; C2-C3-C4-C5 178°; C3-C4-C5-Cl6 -175°; C4-C5-C7-C8 -119° | 2.44

**CO[C@H]1N[C@H]1C(=O)O**

- 1: C1-O2-C3-N4 -154°; N4-C5-C6-O7 -177°; C5-C6-O8-H15 0°; hydrogen bond O8-H···N4 2.03 Å | 0.00
- 2: C1-O2-C3-N4 80°; N4-C5-C6-O7 -177°; C5-C6-O8-H15 0°; hydrogen bond O8-H···N4 2.03 Å | 0.77
- 3: C1-O2-C3-N4 81°; N4-C5-C6-O7 4°; C5-C6-O8-H15 -180° | 2.44
- 4: C1-O2-C3-N4 -160°; N4-C5-C6-O7 7°; C5-C6-O8-H15 179° | 2.64
- 5: C1-O2-C3-N4 -161°; N4-C5-C6-O7 -178°; C5-C6-O8-H15 178° | 7.95

**C[C@H]1CCC[C@]2(C(N)=O)CS[C@]12[N+](=O)[O-]**

- 1: C5-C6-C7-N8 173°; C6-C7-N8-H26 2°; S11-C12-N13-O14 -25° | 0.00
- 2: C5-C6-C7-N8 -100°; C6-C7-N8-H26 -175°; S11-C12-N13-O14 -85° | 0.71
- 3: C5-C6-C7-N8 -177°; C6-C7-N8-H26 -11°; S11-C12-N13-O14 145° | 11.59